## Bonds broken and formed (computed, gas phase, 298.15 K, bond dissociation enthalpies in kJ/mol, from a machine-learned potential, ±2 kJ/mol)

NC1COC(CO)C1 + chlorine (ClCl) -> NCl + OCC1CC(Cl)CO1; broken N-C in NC1COC(CO)C1 360.7, Cl-Cl in chlorine (ClCl) 242.0; formed N-Cl in NCl 256.4, C-Cl in OCC1CC(Cl)CO1 348.4; ΔH 602.7 - 604.8 = -2.1 kJ/mol

CCN=CCC#N + hydrogen fluoride (F) -> N#CCC=NCF + methane (C); broken C-C in CCN=CCC#N 330.3, F-H in hydrogen fluoride (F) 570.3; formed C-F in N#CCC=NCF 436.9, C-H in methane (C) 438.0; ΔH 900.6 - 874.9 = 25.7 kJ/mol

Fc1ccc(C=CCBr)cc1 + bromine (BrBr) -> Fc1ccc(C=C(Br)CBr)cc1 + hydrogen bromide (Br); broken C-H in Fc1ccc(C=CCBr)cc1 448.4, Br-Br in bromine (BrBr) 192.5; formed C-Br in Fc1ccc(C=C(Br)CBr)cc1 316.2, H-Br in hydrogen bromide (Br) 364.7; ΔH 640.9 - 680.9 = -40.0 kJ/mol

COC(=O)C1CCN(S)C1 + ammonia (N) -> NC1CCN(S)C1 + methyl formate (COC=O); broken C-C in COC(=O)C1CCN(S)C1 381.4, N-H in ammonia (N) 448.6; formed C-N in NC1CCN(S)C1 354.7, C-H in methyl formate (COC=O) 415.9; ΔH 830.0 - 770.6 = 59.4 kJ/mol